**Conformers (computed, isolated molecules, atoms numbered as in the SMILES, hydrogens last, ±0.1 kcal/mol)**

C/C(=C\C1CC1)c1ccc(C)cc1

| conformer | shape | ΔE (kcal/mol) |
| --- | --- | --- |
| 1 | C2-C3-C4-C5 -135°; C1-C2-C7-C8 31° | 0.00 |
| 2 | C2-C3-C4-C5 32°; C1-C2-C7-C8 146° | 2.43 |

O=S(=O)(c1ccc[nH]1)c1ncn[nH]1

| conformer | shape | ΔE (kcal/mol) |
| --- | --- | --- |
| 1 | O1-S2-C4-C5 -22°; O1-S2-C9-N10 177° | 0.00 |
| 2 | O1-S2-C4-C5 169°; O1-S2-C9-N10 178° | 1.14 |